# Electron affinities of radicals, computed (isolated molecules, 298.15 K, from a machine-learned potential, ±1.8 kJ/mol)

radical: anion | electron affinity (kJ/mol)
[O]CCC1CN1: [O-]CCC1CN1 | 220
OCCC1C[N]1: OCCC1C[N-]1 | 147